## Enthalpies of homolysis, computed (gas phase, 298.15 K, ±3 kJ/mol)

### C#Cc1ccc2ccc(C(=O)O)cc2n1

| bond | radicals formed | enthalpy of homolysis (kJ/mol) |
| --- | --- | --- |
| C-C | C#Cc1ccc2cc[c]cc2n1 + O=[C]O | 445.8 |
| C-O | C#Cc1ccc2ccc([C]=O)cc2n1 + [OH] | 458.6 |
| O-H | C#Cc1ccc2ccc(C([O])=O)cc2n1 + [H] | 460.1 |
| C-H | C#Cc1c[c]c2ccc(C(=O)O)cc2n1 + [H] | 472.4 |
| C-H | C#Cc1ccc2[c]cc(C(=O)O)cc2n1 + [H] | 474.0 |
| C-H | C#Cc1[c]cc2ccc(C(=O)O)cc2n1 + [H] | 477.3 |
| C-H | C#Cc1ccc2c[c]c(C(=O)O)cc2n1 + [H] | 480.3 |
| C-H | C#Cc1ccc2ccc(C(=O)O)[c]c2n1 + [H] | 486.5 |
| C-C | [C]#C + O=C(O)c1ccc2cc[c]nc2c1 | 553.2 |
| C-H | [C]#Cc1ccc2ccc(C(=O)O)cc2n1 + [H] | 559.0 |

### C#Cc1ccc2ccc(C(=O)OC)cc2n1

| bond | radicals formed | enthalpy of homolysis (kJ/mol) |
| --- | --- | --- |
| C-O | C#Cc1ccc2ccc(C([O])=O)cc2n1 + [CH3] | 368.9 |
| C-H | C#Cc1ccc2ccc(C(=O)O[CH2])cc2n1 + [H] | 415.2 |
| C-O | C#Cc1ccc2ccc([C]=O)cc2n1 + C[O] | 421.5 |
| C-C | C#Cc1ccc2cc[c]cc2n1 + CO[C]=O | 450.2 |
| C-H | C#Cc1c[c]c2ccc(C(=O)OC)cc2n1 + [H] | 472.1 |
| C-H | C#Cc1ccc2[c]cc(C(=O)OC)cc2n1 + [H] | 473.7 |
| C-H | C#Cc1[c]cc2ccc(C(=O)OC)cc2n1 + [H] | 477.1 |
| C-H | C#Cc1ccc2c[c]c(C(=O)OC)cc2n1 + [H] | 479.4 |
| C-H | C#Cc1ccc2ccc(C(=O)OC)[c]c2n1 + [H] | 485.8 |
| C-C | [C]#C + COC(=O)c1ccc2cc[c]nc2c1 | 552.9 |
| C-H | [C]#Cc1ccc2ccc(C(=O)OC)cc2n1 + [H] | 558.7 |

### C#Cc1ccc2ccc(C(=O)OC)nc2c1

| bond | radicals formed | enthalpy of homolysis (kJ/mol) |
| --- | --- | --- |
| C-O | C#Cc1ccc2ccc(C([O])=O)nc2c1 + [CH3] | 367.2 |
| C-H | C#Cc1ccc2ccc(C(=O)O[CH2])nc2c1 + [H] | 414.7 |
| C-C | C#Cc1ccc2cc[c]nc2c1 + CO[C]=O | 415.0 |
| C-O | C#Cc1ccc2ccc([C]=O)nc2c1 + C[O] | 420.6 |
| C-H | C#Cc1ccc2[c]cc(C(=O)OC)nc2c1 + [H] | 472.0 |
| C-H | C#Cc1c[c]c2ccc(C(=O)OC)nc2c1 + [H] | 473.7 |
| C-H | C#Cc1[c]cc2ccc(C(=O)OC)nc2c1 + [H] | 478.2 |
| C-H | C#Cc1ccc2c[c]c(C(=O)OC)nc2c1 + [H] | 481.6 |
| C-H | C#Cc1[c]c2nc(C(=O)OC)ccc2cc1 + [H] | 487.3 |
| C-H | [C]#Cc1ccc2ccc(C(=O)OC)nc2c1 + [H] | 549.3 |
| C-C | [C]#C + COC(=O)c1ccc2cc[c]cc2n1 | 584.0 |